**Conformers (calculated, isolated molecules, atoms numbered as in the SMILES, hydrogens last, machine-learned potential, ±0.4 kJ/mol)**

O=C(O)CC1=CCC[C@@H]1C(=O)O:

| conformer | shape | energy above the lowest (kJ/mol) |
| --- | --- | --- |
| 1 | O1-C2-O3-H13 0°; O1-C2-C4-C5 -2°; C2-C4-C5-C6 -119°; C8-C9-C10-O11 -9°; C9-C10-O12-H22 179° | 0.0 |
| 2 | O1-C2-O3-H13 0°; O1-C2-C4-C5 -62°; C2-C4-C5-C6 -114°; C8-C9-C10-O11 -17°; C9-C10-O12-H22 2°; hydrogen bond O12-H···O1 1.83 Å | 0.2 |
| 3 | O1-C2-O3-H13 0°; O1-C2-C4-C5 -6°; C2-C4-C5-C6 -122°; C8-C9-C10-O11 -117°; C9-C10-O12-H22 180° | 2.3 |
| 4 | O1-C2-O3-H13 -4°; O1-C2-C4-C5 79°; C2-C4-C5-C6 122°; C8-C9-C10-O11 -86°; C9-C10-O12-H22 -178° | 5.9 |
| 5 | O1-C2-O3-H13 1°; O1-C2-C4-C5 -20°; C2-C4-C5-C6 94°; C8-C9-C10-O11 155°; C9-C10-O12-H22 -173° | 6.1 |

C=CC[C@@H]1COC(=O)[C@@H]1P(C)C:

| conformer | shape | energy above the lowest (kJ/mol) |
| --- | --- | --- |
| 1 | C1-C2-C3-C4 116°; C2-C3-C4-C5 -64°; C7-C9-P10-C11 -37° | 0.0 |
| 2 | C1-C2-C3-C4 110°; C2-C3-C4-C5 -178°; C7-C9-P10-C11 -37° | 0.3 |
| 3 | C1-C2-C3-C4 -118°; C2-C3-C4-C5 -172°; C7-C9-P10-C11 -33° | 0.5 |
| 4 | C1-C2-C3-C4 -116°; C2-C3-C4-C5 -63°; C7-C9-P10-C11 65° | 2.5 |
| 5 | C1-C2-C3-C4 114°; C2-C3-C4-C5 -70°; C7-C9-P10-C11 -34° | 2.6 |

C=CC[C@@H]1COC(=O)[C@H]1P(C)C:

| conformer | shape | energy above the lowest (kJ/mol) |
| --- | --- | --- |
| 1 | C1-C2-C3-C4 -115°; C2-C3-C4-C5 -179°; C7-C9-P10-C11 -168° | 0.0 |
| 2 | C1-C2-C3-C4 117°; C2-C3-C4-C5 -68°; C7-C9-P10-C11 -168° | 0.9 |
| 3 | C1-C2-C3-C4 116°; C2-C3-C4-C5 59°; C7-C9-P10-C11 -61° | 1.6 |
| 4 | C1-C2-C3-C4 113°; C2-C3-C4-C5 -179°; C7-C9-P10-C11 -66° | 3.5 |
| 5 | C1-C2-C3-C4 -114°; C2-C3-C4-C5 -61°; C7-C9-P10-C11 38° | 3.6 |

CCC[N+](=O)[O-]:

| conformer | shape | energy above the lowest (kJ/mol) |
| --- | --- | --- |
| 1 | C1-C2-C3-N4 -60°; C2-C3-N4-O5 117° | 0.0 |
| 2 | C1-C2-C3-N4 -180°; C2-C3-N4-O5 90° | 1.8 |

CC(=O)CC(=O)c1ccc([N+](=O)[O-])cc1:

| conformer | shape | energy above the lowest (kJ/mol) |
| --- | --- | --- |
| 1 | C1-C2-C4-C5 -78°; C2-C4-C5-O6 93°; C4-C5-C7-C8 -169°; C9-C10-N11-O12 180° | 0.0 |
| 2 | C1-C2-C4-C5 76°; C2-C4-C5-O6 -4°; C4-C5-C7-C8 1°; C9-C10-N11-O12 0° | 6.3 |

C=Cc1cnc(/C(CN(C)C)=N/c2ccccc2)[nH]1:

| conformer | shape | energy above the lowest (kJ/mol) |
| --- | --- | --- |
| 1 | C1-C2-C3-C4 179°; N5-C6-C7-C8 -4°; C6-C7-C8-N9 -95°; C7-C8-N9-C10 70°; C7-N12-C13-C14 -49° | 0.0 |
| 2 | C1-C2-C3-C4 180°; N5-C6-C7-C8 12°; C6-C7-C8-N9 74°; C7-C8-N9-C10 77°; C7-N12-C13-C14 121° | 4.9 |
| 3 | C1-C2-C3-C4 3°; N5-C6-C7-C8 3°; C6-C7-C8-N9 95°; C7-C8-N9-C10 -66°; C7-N12-C13-C14 48° | 5.6 |